## Computed reaction thermochemistry (isolated molecules, 298.15 K, ±3 kJ/mol)

reaction: type | ΔH (kJ/mol) | ΔG (kJ/mol)
CN(C)CSCC(=O)O ⇌ CSCN(C)C + O=C=O (carbon dioxide): loss of carbon dioxide | -21 | -70
CN(C)CSCC(=O)O + OO (hydrogen peroxide) ⇌ CN(C)CS(=O)CC(=O)O + O (water): oxidation of the sulfur atom with hydrogen peroxide | -206 | -201
CCC1CCCC(F)O1 + ClCl (chlorine) ⇌ CCC1CCC(Cl)C(F)O1 + Cl (hydrogen chloride): chlorination of a saturated carbon | -123 | -120
CCC1CCCC(F)O1 + C (methane) ⇌ CC (ethane) + CC1CCCC(F)O1: exchange of groups with methane | 11 | 8